# Conformers (computed, gas phase, atoms numbered as in the SMILES, hydrogens last, machine-learned potential, ±0.4 kJ/mol)

## N#CCCC(=O)OCC(N)=O

conformer: shape | energy above the lowest (kJ/mol)
1: C2-C3-C4-C5 -59°; C3-C4-C5-O6 166°; C4-C5-O7-C8 -179°; C5-O7-C8-C9 -90°; O7-C8-C9-N10 -10°; hydrogen bond N10-H···N1 2.28 Å | 0.00
2: C2-C3-C4-C5 66°; C3-C4-C5-O6 169°; C4-C5-O7-C8 -179°; C5-O7-C8-C9 156°; O7-C8-C9-N10 -14°; hydrogen bond N10-H···N1 2.28 Å | 0.19
3: C2-C3-C4-C5 -70°; C3-C4-C5-O6 -126°; C4-C5-O7-C8 179°; C5-O7-C8-C9 177°; O7-C8-C9-N10 -4°; hydrogen bond N10-H···N1 2.26 Å | 0.77
4: C2-C3-C4-C5 178°; C3-C4-C5-O6 -1°; C4-C5-O7-C8 180°; C5-O7-C8-C9 178°; O7-C8-C9-N10 -1° | 3.89
5: C2-C3-C4-C5 -70°; C3-C4-C5-O6 -27°; C4-C5-O7-C8 178°; C5-O7-C8-C9 171°; O7-C8-C9-N10 -6° | 6.65

## N#CCCC(=O)OCCO

1: C2-C3-C4-C5 -57°; C3-C4-C5-O6 -69°; C4-C5-O7-C8 -172°; C5-O7-C8-C9 82°; O7-C8-C9-O10 66°; hydrogen bond O10-H···N1 2.14 Å | 0.00
2: C2-C3-C4-C5 -64°; C3-C4-C5-O6 -96°; C4-C5-O7-C8 -173°; C5-O7-C8-C9 159°; O7-C8-C9-O10 -70°; hydrogen bond O10-H···N1 2.18 Å | 3.20
3: C2-C3-C4-C5 178°; C3-C4-C5-O6 -6°; C4-C5-O7-C8 178°; C5-O7-C8-C9 179°; O7-C8-C9-O10 64° | 5.28
4: C2-C3-C4-C5 180°; C3-C4-C5-O6 0°; C4-C5-O7-C8 -175°; C5-O7-C8-C9 -73°; O7-C8-C9-O10 93°; hydrogen bond O10-H···O6 1.93 Å | 5.41
5: C2-C3-C4-C5 -68°; C3-C4-C5-O6 -26°; C4-C5-O7-C8 174°; C5-O7-C8-C9 69°; O7-C8-C9-O10 -98°; hydrogen bond O10-H···O6 1.96 Å | 7.13

## N#CCCC(=O)OC[N+](=O)[O-]

1: C2-C3-C4-C5 -179°; C3-C4-C5-O6 -2°; C4-C5-O7-C8 174°; C5-O7-C8-N9 -78°; O7-C8-N9-O10 -176° | 0.00
2: C2-C3-C4-C5 -69°; C3-C4-C5-O6 -18°; C4-C5-O7-C8 173°; C5-O7-C8-N9 -79°; O7-C8-N9-O10 -175° | 0.52
3: C2-C3-C4-C5 61°; C3-C4-C5-O6 -155°; C4-C5-O7-C8 174°; C5-O7-C8-N9 -80°; O7-C8-N9-O10 -176° | 4.84

## N#CCCOC(=O)CC(F)F

1: C2-C3-C4-O5 58°; C3-C4-O5-C6 78°; C4-O5-C6-O7 0°; O5-C6-C8-C9 -149°; C6-C8-C9-F10 69° | 0.00
2: C2-C3-C4-O5 174°; C3-C4-O5-C6 80°; C4-O5-C6-O7 -2°; O5-C6-C8-C9 148°; C6-C8-C9-F10 174° | 0.33
3: C2-C3-C4-O5 -64°; C3-C4-O5-C6 176°; C4-O5-C6-O7 2°; O5-C6-C8-C9 -150°; C6-C8-C9-F10 69° | 1.36
4: C2-C3-C4-O5 174°; C3-C4-O5-C6 80°; C4-O5-C6-O7 -1°; O5-C6-C8-C9 -148°; C6-C8-C9-F10 70° | 1.59
5: C2-C3-C4-O5 -175°; C3-C4-O5-C6 -80°; C4-O5-C6-O7 -1°; O5-C6-C8-C9 -46°; C6-C8-C9-F10 -175° | 2.50

## N#CCCOC(=O)CC1CC1

1: C2-C3-C4-O5 -55°; C3-C4-O5-C6 -74°; C4-O5-C6-O7 -5°; O5-C6-C8-C9 -67°; C6-C8-C9-C10 -145° | 0.00
2: C2-C3-C4-O5 -57°; C3-C4-O5-C6 -76°; C4-O5-C6-O7 -4°; O5-C6-C8-C9 -93°; C6-C8-C9-C10 80° | 0.21
3: C2-C3-C4-O5 58°; C3-C4-O5-C6 79°; C4-O5-C6-O7 1°; O5-C6-C8-C9 171°; C6-C8-C9-C10 -86° | 2.26
4: C2-C3-C4-O5 59°; C3-C4-O5-C6 77°; C4-O5-C6-O7 1°; O5-C6-C8-C9 -171°; C6-C8-C9-C10 157° | 2.64
5: C2-C3-C4-O5 -175°; C3-C4-O5-C6 -80°; C4-O5-C6-O7 2°; O5-C6-C8-C9 -171°; C6-C8-C9-C10 86° | 3.34

## N#CCCOC(=O)CCF

1: C2-C3-C4-O5 -59°; C3-C4-O5-C6 -77°; C4-O5-C6-O7 0°; O5-C6-C8-C9 148°; C6-C8-C9-F10 -69° | 0.00
2: C2-C3-C4-O5 -174°; C3-C4-O5-C6 -78°; C4-O5-C6-O7 0°; O5-C6-C8-C9 -130°; C6-C8-C9-F10 65° | 0.33
3: C2-C3-C4-O5 -61°; C3-C4-O5-C6 -80°; C4-O5-C6-O7 0°; O5-C6-C8-C9 -151°; C6-C8-C9-F10 68° | 0.90
4: C2-C3-C4-O5 -174°; C3-C4-O5-C6 -79°; C4-O5-C6-O7 -1°; O5-C6-C8-C9 -48°; C6-C8-C9-F10 -57° | 2.10
5: C2-C3-C4-O5 174°; C3-C4-O5-C6 81°; C4-O5-C6-O7 -2°; O5-C6-C8-C9 -178°; C6-C8-C9-F10 180° | 2.42